Calculated conformers (isolated molecules, atoms numbered as in the SMILES, hydrogens last, ±0.1 kcal/mol):

CP(C)[C@@]1(NC(=O)[C@]23CCC[C@@H]2NCS3)CCC[C@@H](O)CNC1:

{"conformer": "1", "shape": "C1-P2-C4-N5 -62°; P2-C4-N5-C6 172°; C4-N5-C6-O7 13°; N5-C6-C8-C9 -57°; C18-C19-O20-H48 83°; hydrogen bond N13-H···O7 2.12 Å; hydrogen bond O20-H···N22 2.15 Å", "energy_above_the_lowest_kcal_per_mol": 0.00}
{"conformer": "2", "shape": "C1-P2-C4-N5 -58°; P2-C4-N5-C6 -91°; C4-N5-C6-O7 10°; N5-C6-C8-C9 -52°; C18-C19-O20-H48 179°; hydrogen bond N13-H···O7 2.08 Å", "energy_above_the_lowest_kcal_per_mol": 1.07}
{"conformer": "3", "shape": "C1-P2-C4-N5 -168°; P2-C4-N5-C6 -69°; C4-N5-C6-O7 -8°; N5-C6-C8-C9 -166°; C18-C19-O20-H48 103°; hydrogen bond O20-H···N22 2.03 Å", "energy_above_the_lowest_kcal_per_mol": 1.54}
{"conformer": "4", "shape": "C1-P2-C4-N5 -177°; P2-C4-N5-C6 -75°; C4-N5-C6-O7 1°; N5-C6-C8-C9 -55°; C18-C19-O20-H48 -67°; hydrogen bond N13-H···O7 2.11 Å", "energy_above_the_lowest_kcal_per_mol": 3.32}
{"conformer": "5", "shape": "C1-P2-C4-N5 46°; P2-C4-N5-C6 97°; C4-N5-C6-O7 -12°; N5-C6-C8-C9 152°; C18-C19-O20-H48 -62°; hydrogen bond N5-H···N13 1.94 Å", "energy_above_the_lowest_kcal_per_mol": 4.75}

O=C(NCCc1nn[nH]n1)Nc1ccccn1:

{"conformer": "1", "shape": "O1-C2-N3-C4 -13°; C2-N3-C4-C5 -69°; N3-C4-C5-C6 -56°; C4-C5-C6-N7 94°; O1-C2-N11-C12 168°; hydrogen bond N3-H···N17 1.91 Å", "energy_above_the_lowest_kcal_per_mol": 0.00}
{"conformer": "2", "shape": "O1-C2-N3-C4 6°; C2-N3-C4-C5 -173°; N3-C4-C5-C6 -60°; C4-C5-C6-N7 97°; O1-C2-N11-C12 -174°; hydrogen bond N3-H···N17 1.88 Å", "energy_above_the_lowest_kcal_per_mol": 0.31}
{"conformer": "3", "shape": "O1-C2-N3-C4 12°; C2-N3-C4-C5 79°; N3-C4-C5-C6 65°; C4-C5-C6-N7 -20°; O1-C2-N11-C12 1°; hydrogen bond N3-H···N7 2.27 Å", "energy_above_the_lowest_kcal_per_mol": 0.91}
{"conformer": "4", "shape": "O1-C2-N3-C4 3°; C2-N3-C4-C5 -173°; N3-C4-C5-C6 -63°; C4-C5-C6-N7 -78°; O1-C2-N11-C12 -177°; hydrogen bond N3-H···N17 1.91 Å", "energy_above_the_lowest_kcal_per_mol": 1.05}
{"conformer": "5", "shape": "O1-C2-N3-C4 -1°; C2-N3-C4-C5 -78°; N3-C4-C5-C6 -176°; C4-C5-C6-N7 -86°; O1-C2-N11-C12 177°; hydrogen bond N3-H···N17 1.92 Å", "energy_above_the_lowest_kcal_per_mol": 1.11}

C[Si](C)(C)/C=C\C(F)F:

{"conformer": "1", "shape": "C1-Si2-C5-C6 180°; C5-C6-C7-F8 -122°", "energy_above_the_lowest_kcal_per_mol": 0.00}
{"conformer": "2", "shape": "C1-Si2-C5-C6 -46°; C5-C6-C7-F8 -150°", "energy_above_the_lowest_kcal_per_mol": 0.64}
{"conformer": "3", "shape": "C1-Si2-C5-C6 53°; C5-C6-C7-F8 19°", "energy_above_the_lowest_kcal_per_mol": 0.66}

CN(C)[C@@H](N)NC(=O)c1ccccc1:

{"conformer": "1", "shape": "C1-N2-C4-N5 170°; N2-C4-N5-H22 -51°; N2-C4-N6-C7 103°; C4-N6-C7-O8 0°; N6-C7-C9-C10 23°", "energy_above_the_lowest_kcal_per_mol": 0.00}
{"conformer": "2", "shape": "C1-N2-C4-N5 170°; N2-C4-N5-H22 -170°; N2-C4-N6-C7 98°; C4-N6-C7-O8 -1°; N6-C7-C9-C10 156°", "energy_above_the_lowest_kcal_per_mol": 0.14}
{"conformer": "3", "shape": "C1-N2-C4-N5 -49°; N2-C4-N5-H22 -172°; N2-C4-N6-C7 170°; C4-N6-C7-O8 11°; N6-C7-C9-C10 24°", "energy_above_the_lowest_kcal_per_mol": 1.30}
{"conformer": "4", "shape": "C1-N2-C4-N5 48°; N2-C4-N5-H22 67°; N2-C4-N6-C7 169°; C4-N6-C7-O8 -7°; N6-C7-C9-C10 -17°", "energy_above_the_lowest_kcal_per_mol": 1.41}
{"conformer": "5", "shape": "C1-N2-C4-N5 -47°; N2-C4-N5-H22 -68°; N2-C4-N6-C7 172°; C4-N6-C7-O8 9°; N6-C7-C9-C10 -21°; hydrogen bond N5-H···O8 2.18 Å", "energy_above_the_lowest_kcal_per_mol": 2.34}